# Reaction enthalpies from bond strengths (computed, gas phase, 298.15 K, bond dissociation enthalpies in kJ/mol, machine-learned potential, ±2 kJ/mol)

N#CCc1cc[nH]n1 + hydrogen chloride, Cl -> N#CC(Cl)c1cc[nH]n1 + hydrogen, [H][H]
Broken: C-H in N#CCc1cc[nH]n1 351, Cl-H in hydrogen chloride, Cl 431
Formed: C-Cl in N#CC(Cl)c1cc[nH]n1 257, H-H in hydrogen, [H][H] 435
ΔH = 782 - 692 = 90 kJ/mol

C=CCNC(=O)CS(C)(=O)=O + chloromethane, CCl -> dimethyl sulfone, CS(C)(=O)=O + C=CCNC(=O)CCl
Broken: S-C in C=CCNC(=O)CS(C)(=O)=O 293, C-Cl in chloromethane, CCl 350
Formed: S-C in dimethyl sulfone, CS(C)(=O)=O 302, C-Cl in C=CCNC(=O)CCl 337
ΔH = 643 - 639 = 4 kJ/mol

COC(=O)c1cccc(NCN(C)C)c1 + hydrogen chloride, Cl -> COC(=O)c1cccc(NC(Cl)N(C)C)c1 + hydrogen, [H][H]
Broken: C-H in COC(=O)c1cccc(NCN(C)C)c1 380, Cl-H in hydrogen chloride, Cl 431
Formed: C-Cl in COC(=O)c1cccc(NC(Cl)N(C)C)c1 337, H-H in hydrogen, [H][H] 435
ΔH = 811 - 772 = 39 kJ/mol

CN1CC(S)(NC(=O)c2cnns2)CC1CCO + methane, C -> ethanol, CCO + CC1CC(S)(NC(=O)c2cnns2)CN1C
Broken: C-C in CN1CC(S)(NC(=O)c2cnns2)CC1CCO 378, C-H in methane, C 438
Formed: C-C in ethanol, CCO 364, C-H in CC1CC(S)(NC(=O)c2cnns2)CN1C 424
ΔH = 816 - 788 = 28 kJ/mol

CC#Cc1ccncn1 + hydrogen, [H][H] -> methane, C + C#Cc1ccncn1
Broken: C-C in CC#Cc1ccncn1 533, H-H in hydrogen, [H][H] 435
Formed: C-H in methane, C 438, C-H in C#Cc1ccncn1 560
ΔH = 968 - 998 = -30 kJ/mol